Computed positions (Å), relaxed molecules. Atoms in the order of the SMILES, hydrogens last

# N#C[C@@H](CCO)CCc1ccccc1

29
N#C[C@@H](CCO)CCc1ccccc1
N -2.852 2.007 -0.921
C -2.289 0.997 -0.940
C -1.550 -0.270 -0.994
C -1.473 -0.769 -2.440
C -2.829 -1.012 -3.059
O -3.479 -2.008 -2.279
C -0.160 -0.101 -0.377
C -0.193 0.310 1.094
C 1.196 0.460 1.650
C 1.849 -0.618 2.245
C 3.155 -0.494 2.707
C 3.827 0.716 2.578
C 3.185 1.800 1.988
C 1.880 1.670 1.528
H -2.121 -0.996 -0.412
H -0.908 -1.702 -2.443
H -0.925 -0.045 -3.046
H -2.706 -1.350 -4.092
H -3.410 -0.086 -3.067
H -4.386 -2.087 -2.574
H 0.402 0.640 -0.950
H 0.370 -1.050 -0.477
H -0.742 -0.442 1.665
H -0.735 1.253 1.195
H 1.328 -1.562 2.353
H 3.645 -1.339 3.169
H 4.841 0.816 2.939
H 3.699 2.746 1.890
H 1.380 2.517 1.075

Angles: N1–C2–C3 178°, C2–C3–C4 110°, C2–C3–C7 110°, C4–C3–C7 112°, C3–C4–C5 113°, C4–C5–O6 107°, C3–C7–C8 113°, C7–C8–C9 111°, C8–C9–C10 121°, C8–C9–C14 120°, C10–C9–C14 119°, C9–C10–C11 121°, C10–C11–C12 120°, C11–C12–C13 120°, C12–C13–C14 120°, C9–C14–C13 121°

C3 [C@@H]: H15, C4, C7 clockwise seen from C2

# Cl[C@@H]1C[C@H]1Cl

9
Cl[C@@H]1C[C@H]1Cl
Cl -0.719 -0.944 1.993
C -0.253 -0.729 0.320
C 0.908 0.162 -0.006
C -0.494 0.595 -0.315
Cl -1.027 0.635 -1.981
H -0.410 -1.614 -0.274
H 1.534 -0.137 -0.833
H 1.403 0.661 0.813
H -0.941 1.370 0.284

Angles: Cl1–C2–C3 119°, Cl1–C2–C4 118°, C3–C2–C4 60°, C2–C3–C4 59°, C2–C4–C3 60°, C2–C4–Cl5 118°, C3–C4–Cl5 119°

# C=CCCO/C=C/C(=C)C

24
C=CCCO/C=C/C(=C)C
C -4.311 1.076 1.034
C -3.168 0.463 1.340
C -1.934 1.177 1.797
C -0.752 0.940 0.879
O -0.419 -0.439 0.955
C 0.618 -0.852 0.191
C 1.348 -0.115 -0.659
C 2.461 -0.660 -1.431
C 3.142 0.126 -2.278
C 2.827 -2.105 -1.252
H -4.410 2.151 1.113
H -5.176 0.521 0.703
H -3.097 -0.614 1.250
H -1.656 0.844 2.799
H -2.126 2.250 1.846
H 0.111 1.537 1.187
H -1.006 1.199 -0.153
H 0.806 -1.904 0.351
H 1.131 0.934 -0.801
H 2.880 1.167 -2.410
H 3.971 -0.259 -2.855
H 3.672 -2.364 -1.886
H 3.097 -2.315 -0.217
H 1.991 -2.756 -1.510

Angles: C1–C2–C3 124°, C2–C3–C4 113°, C3–C4–O5 108°, C4–O5–C6 116°, O5–C6–C7 127°, C6–C7–C8 123°, C7–C8–C9 120°, C7–C8–C10 119°, C9–C8–C10 121°

C6=C7 E: O5 and C8 on opposite sides